## Tautomers (computed, gas phase, 298.15 K, machine-learned potential, ±0.6 kcal/mol)

tautomer A: tautomer B, ΔH (A to B) (kcal/mol), ΔG (A to B) (kcal/mol)
NCc1cc(CN)nc(Cc2ccccc2)c1: NCC1=CC(=Cc2ccccc2)NC(CN)=C1, 15.3, 15.6
NCc1cc(CO)cc(N)n1: N=c1cc(CO)cc(CN)[nH]1, 11.9, 12.2
NCc1cc(Cl)cc(C(N)=O)n1: N=C(O)c1cc(Cl)cc(CN)n1, 11.6, 12.2
NCc1cc(Cl)cc(N)n1: N=c1cc(Cl)cc(CN)[nH]1, 11.7, 12.2
NCc1cc(F)cc(Cc2ccccc2)n1: NCC1=CC(F)=CC(=Cc2ccccc2)N1, 16.1, 16.2
NCc1cc(S)cc(C(F)(F)F)n1: NCc1cc(=S)cc(C(F)(F)F)[nH]1, 5.8, 6.4
NCc1cc(S)cc(C(F)(F)F)n1: NCC1=NC(C(F)(F)F)=CC(=S)C1, 23.5, 22.9